# Torsional profiles, calculated (isolated molecules, the rest relaxed at each angle, atoms numbered as in the SMILES, hydrogens last, machine-learned potential, ±0.4 kJ/mol)

## C[S@@](=O)C1C=C1

{"c1_s2_c4_c5_angle_degrees": 0, "relative_energy_kj_per_mol": 8.6}
{"c1_s2_c4_c5_angle_degrees": 30, "relative_energy_kj_per_mol": 9.2}
{"c1_s2_c4_c5_angle_degrees": 60, "relative_energy_kj_per_mol": 11.0}
{"c1_s2_c4_c5_angle_degrees": 90, "relative_energy_kj_per_mol": 11.7}
{"c1_s2_c4_c5_angle_degrees": 120, "relative_energy_kj_per_mol": 7.6}
{"c1_s2_c4_c5_angle_degrees": 150, "relative_energy_kj_per_mol": 3.9}
{"c1_s2_c4_c5_angle_degrees": 180, "relative_energy_kj_per_mol": 5.9}
{"c1_s2_c4_c5_angle_degrees": 210, "relative_energy_kj_per_mol": 8.3}
{"c1_s2_c4_c5_angle_degrees": 240, "relative_energy_kj_per_mol": 4.2}
{"c1_s2_c4_c5_angle_degrees": 270, "relative_energy_kj_per_mol": 0.0}
{"c1_s2_c4_c5_angle_degrees": 300, "relative_energy_kj_per_mol": 1.5}
{"c1_s2_c4_c5_angle_degrees": 330, "relative_energy_kj_per_mol": 4.6}

## CP(C)[C@@H]1C=CCCC1

{"c1_p2_c4_c5_angle_degrees": 0, "relative_energy_kj_per_mol": 22.2}
{"c1_p2_c4_c5_angle_degrees": 30, "relative_energy_kj_per_mol": 18.1}
{"c1_p2_c4_c5_angle_degrees": 60, "relative_energy_kj_per_mol": 11.1}
{"c1_p2_c4_c5_angle_degrees": 90, "relative_energy_kj_per_mol": 6.9}
{"c1_p2_c4_c5_angle_degrees": 120, "relative_energy_kj_per_mol": 16.8}
{"c1_p2_c4_c5_angle_degrees": 150, "relative_energy_kj_per_mol": 16.0}
{"c1_p2_c4_c5_angle_degrees": 180, "relative_energy_kj_per_mol": 3.8}
{"c1_p2_c4_c5_angle_degrees": 210, "relative_energy_kj_per_mol": 0.0}
{"c1_p2_c4_c5_angle_degrees": 240, "relative_energy_kj_per_mol": 8.7}
{"c1_p2_c4_c5_angle_degrees": 270, "relative_energy_kj_per_mol": 7.5}
{"c1_p2_c4_c5_angle_degrees": 300, "relative_energy_kj_per_mol": 3.8}
{"c1_p2_c4_c5_angle_degrees": 330, "relative_energy_kj_per_mol": 9.0}

## CC(C)/C=C/C=C=O

{"c1_c2_c4_c5_angle_degrees": 0, "relative_energy_kj_per_mol": 1.2}
{"c1_c2_c4_c5_angle_degrees": 30, "relative_energy_kj_per_mol": 5.2}
{"c1_c2_c4_c5_angle_degrees": 60, "relative_energy_kj_per_mol": 8.9}
{"c1_c2_c4_c5_angle_degrees": 90, "relative_energy_kj_per_mol": 3.3}
{"c1_c2_c4_c5_angle_degrees": 120, "relative_energy_kj_per_mol": 0.0}
{"c1_c2_c4_c5_angle_degrees": 150, "relative_energy_kj_per_mol": 3.9}
{"c1_c2_c4_c5_angle_degrees": 180, "relative_energy_kj_per_mol": 9.0}
{"c1_c2_c4_c5_angle_degrees": 210, "relative_energy_kj_per_mol": 3.9}
{"c1_c2_c4_c5_angle_degrees": 240, "relative_energy_kj_per_mol": 0.0}
{"c1_c2_c4_c5_angle_degrees": 270, "relative_energy_kj_per_mol": 3.3}
{"c1_c2_c4_c5_angle_degrees": 300, "relative_energy_kj_per_mol": 8.9}
{"c1_c2_c4_c5_angle_degrees": 330, "relative_energy_kj_per_mol": 5.2}